**Computed effects of one substituent (isolated molecules, 298.15 K, ±2 kJ/mol)**

Bond dissociation enthalpy:

| substituent | molecule | product | bond dissociation enthalpy (kJ/mol) |
| --- | --- | --- | --- |
| phenyl | CCC(O)C(=O)OCc1ccccc1 | CCC(O)C([O])=O + [CH2]c1ccccc1 | 334.4 |
| acetyl | CCC(O)C(=O)OCC(C)=O | CCC(O)C([O])=O + [CH2]C(C)=O | 353.4 |
| chloro | CCC(O)C(=O)OCCl | CCC(O)C([O])=O + [CH2]Cl | 370.1 |
| nitro | CCC(O)C(=O)OC[N+](=O)[O-] | CCC(O)C([O])=O + [CH2][N+](=O)[O-] | 373.3 |
| trifluoromethyl | CCC(O)C(=O)OCC(F)(F)F | CCC(O)C([O])=O + [CH2]C(F)(F)F | 375.5 |

Hydrolysis of the C(=O)-O bond with O:

| substituent | molecule | product | reaction enthalpy (kJ/mol) |
| --- | --- | --- | --- |
| difluoromethyl | CS(=O)(=O)COC(=O)CC(F)F | CS(=O)(=O)CO + O=C(O)CC(F)F | -3.0 |
| ethynyl | C#CCC(=O)OCS(C)(=O)=O | C#CCC(=O)O + CS(=O)(=O)CO | -2.7 |
| bromo | CS(=O)(=O)COC(=O)CBr | CS(=O)(=O)CO + O=C(O)CBr | 0.0 |
| carbamoyl | CS(=O)(=O)COC(=O)CC(N)=O | CS(=O)(=O)CO + NC(=O)CC(=O)O | 1.5 |
| acetyl | CC(=O)CC(=O)OCS(C)(=O)=O | CC(=O)CC(=O)O + CS(=O)(=O)CO | 4.4 |

Proton affinity:

| substituent | molecule | product | proton affinity (kJ/mol) |
| --- | --- | --- | --- |
| cyano | N#CC(N)C(=O)NCN | N#CC([NH3+])C(=O)NCN | 880.0 |
| trifluoromethyl | NCNC(=O)C(N)C(F)(F)F | NCNC(=O)C([NH3+])C(F)(F)F | 884.8 |
| hydroxy | NCNC(=O)C(N)O | NCNC(=O)C([NH3+])O | 916.3 |
| amino | NCNC(=O)C(N)N | NCNC(=O)C(N)[NH3+] | 925.6 |
| ethyl | CCC(N)C(=O)NCN | CCC([NH3+])C(=O)NCN | 938.9 |